Isomers of C7H11FO (calculated, gas phase, 298.15 K, from a machine-learned potential, ±0.19 kcal/mol)

isomer: relative enthalpy (kcal/mol)
CC(=O)C/C=C(/C)CF: 0.3
CC(=O)C/C=C(\C)CF: 0.0